Computed enthalpies of isomers (isolated molecules, 298.15 K, machine-learned potential, ±0.019 eV)

**C7H13NO4**

isomer: enthalpy above the lowest of these (eV)
- COC(=O)N(C(=O)O)C(C)(C)C: 0.000
- CC[C@H](O)C(=O)OCNC(C)=O: 0.169
- CC(=O)NCC(=O)OCCCO: 0.453
- NC(=O)[C@H]1CO[C@H](O)[C@H](CO)C1: 0.561
- CC(=O)COC(=O)OCN(C)C: 1.221
- CC(=O)OCC(=O)[C@H](O)N(C)C: 1.222
- COC(=O)[C@H]1CN(CO)CCO1: 1.713
- CO[C@H]1CN(OC(C)=O)CCO1: 2.938

**C20H33NO2**

- COC(=O)[C@]1(CCCC2CCCCC2)C[C@]23CCCC[C@H]2[C@@H]3N1: 0.000
- COC(=O)[C@]1(CCCC2CCCCC2)C[C@]23CCCC[C@@H]2[C@@H]3N1: 1.305